**Electron affinities of radicals (computed, gas phase, 298.15 K, ±1.9 kJ/mol)**

radical	anion	electron affinity (kJ/mol)
C#CC[C](O)C(C)=O	C#CC[C-](O)C(C)=O	144
C#C[C](O)C(C)=O	C#C[C-](O)C(C)=O	173
COC(O)C[CH]C(C)=O	COC(O)C[CH-]C(C)=O	217
C#CCC(O)C([CH2])=O	C#CCC(O)C([CH2-])=O	234
COCCC([O])OC	COCCC([O-])OC	235
C#CC(O)C([CH2])=O	C#CC(O)C([CH2-])=O	238
COC([O])CN	COC([O-])CN	240
[CH2]C(=O)CCC(O)OC	[CH2-]C(=O)CCC(O)OC	241
COCC([O])OC	COCC([O-])OC	242
[CH2]S(=O)(=O)CC(O)OC	[CH2-]S(=O)(=O)CC(O)OC	242
COC(O)[CH]S(C)(=O)=O	COC(O)[CH-]S(C)(=O)=O	243
COC([O])CP(C)C	COC([O-])CP(C)C	250
COC(O)C[O]	COC(O)C[O-]	250
C#CCC([O])C(C)=O	C#CCC([O-])C(C)=O	251
COC([O])CCC(C)=O	COC([O-])CCC(C)=O	259
COC([O])CSC	COC([O-])CSC	260
COC([O])CCCl	COC([O-])CCCl	260
C#CC([O])C(C)=O	C#CC([O-])C(C)=O	260
COC([O])CO	COC([O-])CO	268
COC([O])CS(C)(=O)=O	COC([O-])CS(C)(=O)=O	309
[C]#CCC(O)C(C)=O	[C-]#CCC(O)C(C)=O	334
[C]#CC(O)C(C)=O	[C-]#CC(O)C(C)=O	340